Bond strengths (computed, gas phase, 298.15 K, some bonds left out, machine-learned potential, ±0.7 kcal/mol)

COC1(SC)Cc2c(S(C)(=O)=O)nsc2C1S(C)(=O)=O:

bond	radicals formed	bond dissociation enthalpy (kcal/mol)
C-S	COC1(SC)[CH]c2snc(S(C)(=O)=O)c2C1 + C[S](=O)=O	56.6
C-S	CO[C]1Cc2c(S(C)(=O)=O)nsc2C1S(C)(=O)=O + C[S]	66.4
C-S	COC1(SC)Cc2c(S(C)(=O)=O)nsc2C1[S](=O)=O + [CH3]	71.0
C-S	COC1(SC)Cc2c([S](=O)=O)nsc2C1S(C)(=O)=O + [CH3]	73.9
C-S	COC1([S])Cc2c(S(C)(=O)=O)nsc2C1S(C)(=O)=O + [CH3]	75.7
C-O	C[O] + CS[C]1Cc2c(S(C)(=O)=O)nsc2C1S(C)(=O)=O	75.9
C-O	[CH3] + CSC1([O])Cc2c(S(C)(=O)=O)nsc2C1S(C)(=O)=O	79.0
C-S	COC1(SC)Cc2[c]nsc2C1S(C)(=O)=O + C[S](=O)=O	80.0
C-H	COC1(SC)Cc2c(S(C)(=O)=O)nsc2[C]1S(C)(=O)=O + [H]	86.9
C-H	COC1(SC)[CH]c2c(S(C)(=O)=O)nsc2C1S(C)(=O)=O + [H]	90.5
C-H	[CH2]SC1(OC)Cc2c(S(C)(=O)=O)nsc2C1S(C)(=O)=O + [H]	93.6
C-H	[CH2]OC1(SC)Cc2c(S(C)(=O)=O)nsc2C1S(C)(=O)=O + [H]	97.4
C-H	[CH2]S(=O)(=O)C1c2snc(S(C)(=O)=O)c2CC1(OC)SC + [H]	104.5
C-H	[CH2]S(=O)(=O)c1nsc2c1CC(OC)(SC)C2S(C)(=O)=O + [H]	105.5

COC1([Si](C)(C)C)CCOCC1Cn1cccc1OC(=O)O:

bond	radicals formed	bond dissociation enthalpy (kcal/mol)
C-O	COC1([Si](C)(C)C)CCOCC1Cn1cccc1[O] + O=[C]O	56.7
C-O	[CH3] + C[Si](C)(C)C1([O])CCOCC1Cn1cccc1OC(=O)O	69.3
C-N	[CH2]C1COCCC1(OC)[Si](C)(C)C + O=C(O)OC1=CC=C[N]1	74.9
C-O	C[O] + C[Si](C)(C)[C]1CCOCC1Cn1cccc1OC(=O)O	75.3
C-Si	CO[C]1CCOCC1Cn1cccc1OC(=O)O + C[Si](C)C	78.3
C-C	COC1([Si](C)(C)C)[CH]COCC1 + [CH2]n1cccc1OC(=O)O	82.4
C-Si	COC1([Si](C)C)CCOCC1Cn1cccc1OC(=O)O + [CH3]	91.5
C-H	COC1([Si](C)(C)C)CCOCC1[CH]n1cccc1OC(=O)O + [H]	94.0
C-H	[CH2]OC1([Si](C)(C)C)CCOCC1Cn1cccc1OC(=O)O + [H]	94.5
C-H	COC1([Si](C)(C)C)C[CH]OCC1Cn1cccc1OC(=O)O + [H]	97.1
C-H	COC1([Si](C)(C)C)CCO[CH]C1Cn1cccc1OC(=O)O + [H]	97.2
C-H	COC1([Si](C)(C)C)CCOC[C]1Cn1cccc1OC(=O)O + [H]	97.4
C-H	COC1([Si](C)(C)C)[CH]COCC1Cn1cccc1OC(=O)O + [H]	98.0
C-H	[CH2][Si](C)(C)C1(OC)CCOCC1Cn1cccc1OC(=O)O + [H]	101.0
C-O	COC1([Si](C)(C)C)CCOCC1Cn1[c]ccc1 + [O]C(=O)O	106.2
C-O	COC1([Si](C)(C)C)CCOCC1Cn1cccc1O[C]=O + [OH]	112.7
C-H	COC1([Si](C)(C)C)CCOCC1Cn1c[c]cc1OC(=O)O + [H]	119.2
C-H	COC1([Si](C)(C)C)CCOCC1Cn1[c]ccc1OC(=O)O + [H]	119.8
C-H	COC1([Si](C)(C)C)CCOCC1Cn1cc[c]c1OC(=O)O + [H]	120.7

COC12CCC(C(C)(C)C(F)F)C1OCNC2:

bond	radicals formed	bond dissociation enthalpy (kcal/mol)
C-O	[CH3] + CC(C)(C(F)F)C1CCC2([O])CNCOC12	79.9
C-C	COC12CC[CH]C1OCNC2 + C[C](C)C(F)F	84.4
C-O	C[O] + CC(C)(C(F)F)C1CC[C]2CNCOC21	85.2
C-C	COC12CCC([C](C)C(F)F)C1OCNC2 + [CH3]	88.3
C-C	COC12CCC([C](C)C)C1OCNC2 + F[CH]F	92.9
C-H	COC12[CH]NCOC1C(C(C)(C)C(F)F)CC2 + [H]	93.7
C-H	COC12CCC(C(C)(C)C(F)F)[C]1OCNC2 + [H]	94.0
N-H	COC12CCC(C(C)(C)C(F)F)C1OC[N]C2 + [H]	95.3
C-H	COC12CC[C](C(C)(C)C(F)F)C1OCNC2 + [H]	95.3
C-H	COC12C[CH]C(C(C)(C)C(F)F)C1OCNC2 + [H]	95.9
C-H	COC12[CH]CC(C(C)(C)C(F)F)C1OCNC2 + [H]	96.2
C-H	COC12CCC(C(C)(C)C(F)F)C1O[CH]NC2 + [H]	96.9
C-H	[CH2]OC12CCC(C(C)(C)C(F)F)C1OCNC2 + [H]	98.2
C-H	[CH2]C(C)(C(F)F)C1CCC2(OC)CNCOC12 + [H]	102.0
C-H	COC12CCC(C(C)(C)[C](F)F)C1OCNC2 + [H]	102.4
C-F	COC12CCC(C(C)(C)[CH]F)C1OCNC2 + [F]	122.0